# Bond dissociation enthalpies, calculated (isolated molecules, 298.15 K, some bonds left out, machine-learned potential, ±2 kJ/mol)

## COc1ccc(CSSCS)cc1

| bond | radicals formed | bond dissociation enthalpy (kJ/mol) |
| --- | --- | --- |
| C-H | COc1c[c]c(CSSCS)cc1 + [H] | 473 |
| C-H | COc1[c]cc(CSSCS)cc1 + [H] | 472 |
| C-O | C[O] + SCSSCc1cc[c]cc1 | 429 |
| C-C | COc1cc[c]cc1 + [CH2]SSCS | 423 |
| C-H | [CH2]Oc1ccc(CSSCS)cc1 + [H] | 409 |
| C-H | COc1ccc(CSS[CH]S)cc1 + [H] | 380 |
| C-H | COc1ccc([CH]SSCS)cc1 + [H] | 367 |
| S-H | COc1ccc(CSSC[S])cc1 + [H] | 365 |
| C-S | [CH2]SSCc1ccc(OC)cc1 + [SH] | 294 |
| S-S | COc1ccc(C[S])cc1 + [S]CS | 289 |
| C-O | [CH3] + [O]c1ccc(CSSCS)cc1 | 272 |
| C-S | COc1ccc(CS[S])cc1 + [CH2]S | 229 |
| C-S | [CH2]c1ccc(OC)cc1 + [S]SCS | 209 |

## CN(C)C1CCC(=O)C(Cc2ccccc2)C1

| bond | radicals formed | bond dissociation enthalpy (kJ/mol) |
| --- | --- | --- |
| C-H | CN(C)C1CCC(=O)C(Cc2cc[c]cc2)C1 + [H] | 472 |
| C-H | CN(C)C1CCC(=O)C(Cc2[c]cccc2)C1 + [H] | 471 |
| C-H | CN(C)C1CCC(=O)C(Cc2c[c]ccc2)C1 + [H] | 471 |
| C-C | [CH2]C1CC(N(C)C)CCC1=O + [c]1ccccc1 | 430 |
| C-H | CN(C)C1[CH]C(Cc2ccccc2)C(=O)CC1 + [H] | 414 |
| C-H | CN(C)C1[CH]CC(=O)C(Cc2ccccc2)C1 + [H] | 411 |
| C-H | CN(C)C1C[CH]C(=O)C(Cc2ccccc2)C1 + [H] | 384 |
| C-H | [CH2]N(C)C1CCC(=O)C(Cc2ccccc2)C1 + [H] | 383 |
| C-H | CN(C)[C]1CCC(=O)C(Cc2ccccc2)C1 + [H] | 381 |
| C-H | CN(C)C1CCC(=O)C([CH]c2ccccc2)C1 + [H] | 367 |
| C-H | CN(C)C1CCC(=O)[C](Cc2ccccc2)C1 + [H] | 365 |
| C-N | C[N]C + O=C1CC[CH]CC1Cc1ccccc1 | 325 |
| C-N | [CH3] + C[N]C1CCC(=O)C(Cc2ccccc2)C1 | 321 |
| C-C | CN(C)C1C[CH]C(=O)CC1 + [CH2]c1ccccc1 | 292 |

## COC(=O)C1CCCC1C(=O)OO

| bond | radicals formed | bond dissociation enthalpy (kJ/mol) |
| --- | --- | --- |
| C-O | C[O] + O=[C]C1CCCC1C(=O)OO | 422 |
| C-H | [CH2]OC(=O)C1CCCC1C(=O)OO + [H] | 417 |
| C-H | COC(=O)C1CC[CH]C1C(=O)OO + [H] | 413 |
| C-H | COC(=O)C1C[CH]CC1C(=O)OO + [H] | 410 |
| C-H | COC(=O)C1[CH]CCC1C(=O)OO + [H] | 409 |
| O-H | COC(=O)C1CCCC1C(=O)O[O] + [H] | 407 |
| C-C | CO[C]=O + O=C(OO)C1[CH]CCC1 | 379 |
| C-H | COC(=O)C1CCC[C]1C(=O)OO + [H] | 378 |
| C-H | COC(=O)[C]1CCCC1C(=O)OO + [H] | 378 |
| C-O | [CH3] + [O]C(=O)C1CCCC1C(=O)OO | 371 |
| C-O | COC(=O)C1CCCC1[C]=O + [O]O | 345 |
| O-O | COC(=O)C1CCCC1C([O])=O + [OH] | 191 |

## [N-]=[N+]=Nc1ccc(Cl)cc1

| bond | radicals formed | bond dissociation enthalpy (kJ/mol) |
| --- | --- | --- |
| C-H | [N-]=[N+]=Nc1c[c]c(Cl)cc1 + [H] | 480 |
| C-H | [N-]=[N+]=Nc1[c]cc(Cl)cc1 + [H] | 477 |
| C-Cl | [N-]=[N+]=Nc1cc[c]cc1 + [Cl] | 406 |
| C-N | [N]=[N+]=[N-] + Clc1cc[c]cc1 | 370 |

## CCn1nnc(C=O)n1

| bond | radicals formed | bond dissociation enthalpy (kJ/mol) |
| --- | --- | --- |
| C-N | [CH2]C + O=CC1=N[N]N=N1 | 438 |
| C-H | [CH2]Cn1nnc(C=O)n1 + [H] | 433 |
| C-C | CCn1n[c]nn1 + [CH]=O | 432 |
| C-H | C[CH]n1nnc(C=O)n1 + [H] | 390 |
| C-H | CCn1nnc([C]=O)n1 + [H] | 387 |
| C-C | [CH3] + [CH2]n1nnc(C=O)n1 | 363 |